Enthalpies of homolysis of CC(O[N+](=O)[O-])c1ccc(C#N)cc1 (computed, isolated molecules, 298.15 K, some bonds left out, ±0.6 kcal/mol)

| bond | radicals formed | enthalpy of homolysis (kcal/mol) |
| --- | --- | --- |
| N-O | CC([O])c1ccc(C#N)cc1 + O=[N+][O-] | 41.9 |
| C-O | C[CH]c1ccc(C#N)cc1 + [O][N+](=O)[O-] | 70.2 |
| C-C | methyl radical ([CH3]) + N#Cc1ccc([CH]O[N+](=O)[O-])cc1 | 79.2 |
| C-H | [CH2]C(O[N+](=O)[O-])c1ccc(C#N)cc1 + hydrogen atom ([H]) | 103.8 |
| C-H | CC(O[N+](=O)[O-])c1[c]cc(C#N)cc1 + hydrogen atom ([H]) | 113.7 |
| C-H | CC(O[N+](=O)[O-])c1c[c]c(C#N)cc1 + hydrogen atom ([H]) | 114.8 |
| C-C | CC(O[N+](=O)[O-])c1cc[c]cc1 + [C]#N | 133.4 |